Bonds broken and formed, calculated (gas phase, 298.15 K, bond dissociation enthalpies in kcal/mol, ±0.5 kcal/mol)

BrC1CCCCC1 + ClCl -> Cl + ClC1CCCCC1Br
Broken: H-C in BrC1CCCCC1 96.2, Cl-Cl in ClCl 57.8
Formed: H-Cl in Cl 103.0, C-Cl in ClC1CCCCC1Br 81.7
ΔH = 154.0 - 184.7 = -30.7 kcal/mol